Relaxed molecules, calculated positions (Å). Atoms in no particular order

23
C8H11F3O
H -1.340 -0.867 -1.879
H -1.401 1.872 -2.969
C -0.648 1.164 -2.633
H 0.942 -1.858 0.715
C 0.439 1.675 -1.661
C 0.334 0.325 -0.912
F -1.927 -0.972 1.968
C 0.778 -0.954 1.287
C 1.789 0.134 1.248
H 2.659 -0.017 0.626
H 0.059 2.485 -1.038
H 1.043 -0.388 -1.342
C 0.447 0.318 0.578
H -1.837 0.530 -0.907
O 0.212 -1.194 2.565
H -0.205 0.677 -3.500
F -1.378 -1.983 3.787
H 1.406 1.960 -2.068
H -0.245 0.963 1.103
H 1.959 0.661 2.175
F -1.023 -2.913 1.875
C -1.005 -1.753 2.541
C -1.058 0.133 -1.558

Bonds of each atom but hydrogen, with their lengths:
C3: H2 1.087, C5 1.545, H16 1.089, C23 1.545
C5: C3 1.545, C6 1.547, H11 1.090, H18 1.087
C6: C5 1.547, H12 1.094, C13 1.494, C23 1.547
F7: C22 1.337
C8: H4 1.082, C9 1.486, C13 1.493, O15 1.418
C9: C8 1.486, H10 1.080, C13 1.511, H20 1.080
C13: C6 1.494, C8 1.493, C9 1.511, H19 1.082
O15: C8 1.418, C22 1.339
F17: C22 1.321
F21: C22 1.338
C22: F7 1.337, O15 1.339, F17 1.321, F21 1.338
C23: H1 1.087, C3 1.545, C6 1.547, H14 1.090

SMILES: FC(F)(F)O[C@@H]1C[C@H]1C1CCC1

Atoms in the order of the SMILES: F7, C22, F17, F21, O15, C8, C9, C13, C6, C5, C3, C23

---

26
C8H15NOS
H 2.648 -0.360 0.018
H 2.654 0.011 3.074
H -4.104 -2.741 -3.332
H 0.901 -0.082 3.324
C -3.143 -2.395 -2.960
S -3.341 -0.652 -2.553
N 0.123 0.538 0.945
H 0.656 2.339 2.711
H 1.696 -1.208 2.221
C -0.073 0.221 -0.272
H 2.480 1.350 -0.414
C 1.478 0.800 1.441
H -0.902 -0.509 -2.769
C -1.671 -0.408 -2.011
H 1.291 2.940 1.177
C 1.458 2.227 1.984
H -2.381 -2.503 -3.729
H 0.730 0.125 -1.007
O -4.212 -0.583 -1.362
H 3.551 0.867 0.898
C -1.426 -0.041 -0.751
H -2.246 0.061 -0.051
H 2.408 2.461 2.464
H -2.867 -2.927 -2.052
C 2.597 0.653 0.416
C 1.697 -0.183 2.590

Bonds of each atom but hydrogen, with their lengths:
C5: H3 1.087, S6 1.801, H17 1.088, H24 1.088
S6: C5 1.801, C14 1.773, O19 1.477
N7: C10 1.273, C12 1.467
C10: N7 1.273, H18 1.093, C21 1.459
C12: N7 1.467, C16 1.527, C25 1.525, C26 1.528
C14: S6 1.773, H13 1.084, C21 1.335
C16: H8 1.088, C12 1.527, H15 1.090, H23 1.090
O19: S6 1.477
C21: C10 1.459, C14 1.335, H22 1.083
C25: H1 1.090, H11 1.090, C12 1.525, H20 1.090
C26: H2 1.090, H4 1.087, H9 1.089, C12 1.528

Double bonds: S6=O19, N7=C10, C14=C21

SMILES: C[S@@](=O)/C=C/C=N/C(C)(C)C

Atoms in the order of the SMILES: C5, S6, O19, C14, C21, C10, N7, C12, C16, C26, C25

---

31
C12H17NO
C 0.440 -0.243 0.034
H 1.015 0.527 0.559
H 3.278 0.116 -3.525
C 2.022 0.114 -1.905
H -2.191 3.860 2.267
C -1.694 0.960 0.566
H 1.291 0.849 -2.257
C 2.356 -1.813 -0.355
C -0.843 0.376 -0.527
C 1.327 -0.911 -1.017
C -3.201 2.012 2.683
C -3.344 0.677 2.317
H 3.146 -2.075 -1.066
H 2.858 -1.297 0.471
H 2.526 -3.728 0.734
H 2.068 -0.958 -3.642
H -0.865 2.930 0.405
C -2.306 2.821 1.992
C 1.804 -3.101 0.179
H 0.690 -1.539 -1.649
C -2.594 0.158 1.268
H 0.154 -0.984 0.782
H -4.041 0.043 2.847
H 2.759 0.659 -1.309
O 0.667 -3.482 0.025
H -1.403 -0.399 -1.055
H -0.605 1.155 -1.252
H -2.707 -0.882 0.987
N 2.733 -0.551 -2.997
H -3.785 2.418 3.497
C -1.560 2.296 0.942

Bonds of each atom but hydrogen, with their lengths:
C1: H2 1.095, C9 1.531, C10 1.529, H22 1.091
C4: H7 1.095, C10 1.524, H24 1.093, N29 1.463
C6: C9 1.503, C21 1.395, C31 1.394
C8: C10 1.520, H13 1.095, H14 1.096, C19 1.500
C9: C1 1.531, C6 1.503, H26 1.092, H27 1.090
C10: C1 1.529, C4 1.524, C8 1.520, H20 1.095
C11: C12 1.392, C18 1.390, H30 1.081
C12: C11 1.392, C21 1.390, H23 1.081
C18: H5 1.081, C11 1.390, C31 1.391
C19: C8 1.500, H15 1.106, O25 1.209
C21: C6 1.395, C12 1.390, H28 1.083
O25: C19 1.209
N29: H3 1.010, C4 1.463, H16 1.012
C31: C6 1.394, H17 1.083, C18 1.391

Double bond: C19=O25
Aromatic bonds: C6:C21, C6:C31, C11:C12, C11:C18, C12:C21, C18:C31

SMILES: NC[C@@H](CC=O)CCc1ccccc1

Atoms in the order of the SMILES: N29, C4, C10, C8, C19, O25, C1, C9, C6, C21, C12, C11, C18, C31

---

14
C4H6FNOS
H -1.071 0.809 -1.336
C -0.227 -1.048 -0.423
O -0.997 -1.639 1.915
C -0.840 -0.899 0.984
H -1.413 1.147 1.392
H 1.371 1.257 -1.462
C -0.413 0.495 -0.526
C 0.833 1.337 -0.517
H -0.877 -1.589 -1.106
N -1.091 0.425 0.770
H 1.491 1.064 0.304
S 1.434 -1.753 -0.442
H 1.348 -2.267 0.792
F 0.450 2.661 -0.345

Bonds of each atom but hydrogen, with their lengths:
C2: C4 1.542, C7 1.558, H9 1.087, S12 1.805
O3: C4 1.200
C4: C2 1.542, O3 1.200, N10 1.364
C7: H1 1.090, C2 1.558, C8 1.504, N10 1.464
C8: H6 1.090, C7 1.504, H11 1.087, F14 1.389
N10: C4 1.364, H5 1.006, C7 1.464
S12: C2 1.805, H13 1.340
F14: C8 1.389

Double bond: O3=C4

SMILES: O=C1N[C@@H](CF)[C@H]1S

Atoms in the order of the SMILES: O3, C4, N10, C7, C8, F14, C2, S12

---

26
C12H13N
C 2.811 0.824 0.377
C -2.836 -1.827 0.660
H 1.334 -0.876 2.293
C -1.529 -1.368 0.828
C 1.497 0.476 -0.356
H -4.481 -1.860 -0.696
H 0.703 2.417 0.250
C -1.523 -0.326 -1.362
H -0.861 -2.001 2.735
C 2.799 2.190 -0.344
H 3.666 0.168 0.232
H 3.124 3.063 0.215
H 3.348 2.144 -1.283
H -3.346 -0.561 -2.454
H 0.857 2.328 -1.517
H 2.631 0.953 1.444
N -0.666 -1.511 1.884
C -2.819 -0.779 -1.536
C -3.468 -1.521 -0.533
C 1.284 2.000 -0.572
H -3.339 -2.397 1.429
H -1.032 0.246 -2.137
H 1.734 0.019 -1.321
C 0.451 -0.312 0.341
C 0.521 -0.873 1.586
C -0.860 -0.620 -0.164

Bonds of each atom but hydrogen, with their lengths:
C1: C5 1.544, C10 1.545, H11 1.087, H16 1.090
C2: C4 1.395, C19 1.384, H21 1.081
C4: C2 1.395, N17 1.371, C26 1.411
C5: C1 1.544, C20 1.554, H23 1.094, C24 1.484
C8: C18 1.384, H22 1.081, C26 1.400
C10: C1 1.545, H12 1.086, H13 1.089, C20 1.544
N17: C4 1.371, H9 1.001, C25 1.380
C18: C8 1.384, H14 1.081, C19 1.406
C19: C2 1.384, H6 1.081, C18 1.406
C20: C5 1.554, H7 1.090, C10 1.544, H15 1.088
C24: C5 1.484, C25 1.367, C26 1.438
C25: H3 1.077, N17 1.380, C24 1.367
C26: C4 1.411, C8 1.400, C24 1.438

Aromatic bonds: C2:C4, C2:C19, C4:N17, C4:C26, C8:C18, C8:C26, N17:C25, C18:C19, C24:C25, C24:C26

SMILES: c1ccc2c(C3CCC3)c[nH]c2c1

Atoms in the order of the SMILES: C19, C18, C8, C26, C24, C5, C1, C10, C20, C25, N17, C4, C2

---

25
C11H11ClO2
C -2.730 -0.624 0.729
C 2.790 -0.392 1.473
H -0.577 -0.300 -2.454
C 1.515 0.980 0.012
H -0.110 2.357 0.049
Cl 1.398 1.633 2.696
H -3.340 -0.704 1.619
H 1.406 -0.970 -0.955
C -2.952 -1.478 -0.346
H 0.323 1.811 -1.560
C -0.934 0.461 -0.479
O 3.103 -0.750 0.203
H 2.226 1.810 -0.005
C 0.174 1.478 -0.531
C 2.141 -0.201 -0.720
C -1.172 -0.395 -1.555
C 1.501 0.422 1.423
C -1.729 0.338 0.661
H -2.346 -2.012 -2.335
O 3.441 -0.701 2.421
H 2.678 0.082 -1.621
C -2.173 -1.358 -1.490
H -3.732 -2.224 -0.294
H -1.566 1.007 1.498
H 0.666 -0.269 1.559

Bonds of each atom but hydrogen, with their lengths:
C1: H7 1.082, C9 1.391, C18 1.390
C2: O12 1.356, C17 1.525, O20 1.191
C4: H13 1.093, C14 1.530, C15 1.524, C17 1.517
Cl6: C17 1.760
C9: C1 1.391, C22 1.389, H23 1.081
C11: C14 1.505, C16 1.395, C18 1.395
O12: C2 1.356, C15 1.442
C14: C4 1.530, H5 1.091, H10 1.092, C11 1.505
C15: C4 1.524, H8 1.089, O12 1.442, H21 1.086
C16: H3 1.082, C11 1.395, C22 1.391
C17: C2 1.525, C4 1.517, Cl6 1.760, H25 1.092
C18: C1 1.390, C11 1.395, H24 1.084
O20: C2 1.191
C22: C9 1.389, C16 1.391, H19 1.082

Double bond: C2=O20
Aromatic bonds: C1:C9, C1:C18, C9:C22, C11:C16, C11:C18, C16:C22

SMILES: O=C1OC[C@@H](Cc2ccccc2)[C@@H]1Cl

Atoms in the order of the SMILES: O20, C2, O12, C15, C4, C14, C11, C18, C1, C9, C22, C16, C17, Cl6